Relaxed molecules, computed positions (pm). Atoms in the order of the SMILES, hydrogens last

**c1coc(-c2ccc(-c3ccco3)o2)c1**

Aromatic bonds: C1:C2, C1:C15, C2:O3, O3:C4, C4:C15, C5:C6, C5:O14, C6:C7, C7:C8, C8:O14, C9:C10, C9:O13, C10:C11, C11:C12, C12:O13

Angles: C2–C1–C15 106°, C1–C2–O3 111°, C2–O3–C4 107°, O3–C4–C5 116°, O3–C4–C15 111°, C5–C4–C15 133°, C4–C5–C6 133°, C4–C5–O14 117°, C6–C5–O14 110°, C5–C6–C7 106°, C6–C7–C8 106°, C7–C8–C9 133°, C7–C8–O14 111°, C9–C8–O14 117°, C8–C9–C10 133°, C8–C9–O13 116°, C10–C9–O13 111°, C9–C10–C11 106°, C10–C11–C12 106°, C11–C12–O13 111°, C9–O13–C12 107°, C5–O14–C8 107°, C1–C15–C4 106°

atom x y z
C1 420.6 86.8 -86.5
C2 386.3 216.0 -108.5
O3 252.7 234.0 -90.5
C4 201.3 112.8 -56.0
C5 59.8 108.4 -32.2
C6 -38.0 203.1 -36.5
C7 -159.5 136.4 -3.2
C8 -126.4 6.2 19.1
C9 -203.3 -109.4 55.8
C10 -170.9 -239.8 77.6
C11 -293.3 -305.5 111.9
C12 -389.6 -210.3 108.2
O13 -336.8 -89.5 74.1
O14 7.3 -12.7 1.6
C15 299.6 18.6 -52.0
H16 519.3 45.1 -94.0
H17 441.8 303.5 -136.4
H18 -23.7 306.8 -60.8
H19 -258.2 178.2 3.8
H20 -72.6 -282.5 70.1
H21 -307.4 -409.2 136.1
H22 -495.4 -211.5 126.2
H23 286.5 -85.2 -27.7

**CC(=O)OCN(C)/C=C\c1ccc(N)cc1**

Double bonds: C2=O3, C8=C9
Aromatic bonds: C10:C11, C10:C16, C11:C12, C12:C13, C13:C15, C15:C16

Angles: C1–C2–O3 125°, C1–C2–O4 111°, O3–C2–O4 124°, C2–O4–C5 117°, O4–C5–N6 113°, C5–N6–C7 114°, C5–N6–C8 115°, C7–N6–C8 117°, N6–C8–C9 127°, C8–C9–C10 130°, C9–C10–C11 120°, C9–C10–C16 123°, C11–C10–C16 117°, C10–C11–C12 122°, C11–C12–C13 120°, C12–C13–N14 121°, C12–C13–C15 118°, N14–C13–C15 121°, C13–C15–C16 121°, C10–C16–C15 121°

C8=C9 Z: N6 and C10 on the same side

atom x y z
C1 454.8 193.2 214.6
C2 330.0 116.5 246.4
O3 251.1 145.3 332.8
O4 317.3 10.3 164.6
C5 199.8 -74.5 182.8
N6 97.0 -49.4 88.6
C7 138.4 -70.5 -49.7
C8 16.9 63.2 115.5
C9 -96.8 99.2 53.4
C10 -175.3 28.0 -47.8
C11 -257.1 100.0 -135.5
C12 -336.7 36.6 -229.7
C13 -338.5 -102.7 -238.4
N14 -413.8 -167.2 -336.9
C15 -258.9 -176.0 -149.9
C16 -179.0 -111.7 -56.6
H17 448.1 232.2 113.2
H18 541.0 127.0 218.9
H19 466.0 274.7 285.2
H20 163.0 -60.1 283.9
H21 238.4 -175.0 168.7
H22 52.3 -69.7 -115.5
H23 208.7 6.5 -82.7
H24 187.0 -167.6 -57.2
H25 52.5 125.4 196.8
H26 -138.3 193.8 86.0
H27 -258.0 208.1 -129.7
H28 -398.0 95.1 -296.9
H29 -493.5 -114.7 -368.5
H30 -439.3 -261.7 -313.9
H31 -260.1 -284.1 -154.4
H32 -119.6 -170.5 12.0

**Cc1ccc([C@H]2CC[C@H]2OC(F)(F)F)cc1**

Aromatic bonds: C2:C3, C2:C16, C3:C4, C4:C5, C5:C15, C15:C16

Angles: C1–C2–C3 121°, C1–C2–C16 121°, C3–C2–C16 118°, C2–C3–C4 121°, C3–C4–C5 121°, C4–C5–C6 119°, C4–C5–C15 118°, C6–C5–C15 123°, C5–C6–C7 116°, C5–C6–C9 114°, C7–C6–C9 86°, C6–C7–C8 89°, C7–C8–C9 87°, C6–C9–C8 90°, C6–C9–O10 118°, C8–C9–O10 114°, C9–O10–C11 115°, O10–C11–F12 113°, O10–C11–F13 109°, O10–C11–F14 113°, F12–C11–F13 108°, F12–C11–F14 106°, F13–C11–F14 108°, C5–C15–C16 121°, C2–C16–C15 121°

atom x y z
C1 -78.0 -297.9 -299.5
C2 -35.2 -209.1 -186.0
C3 -87.5 -225.3 -58.0
C4 -45.8 -144.5 47.1
C5 49.5 -44.6 27.9
C6 87.0 43.3 144.0
C7 218.4 124.3 129.6
C8 136.0 246.2 81.6
C9 14.4 181.0 146.2
O10 -106.3 195.5 71.2
C11 -218.9 183.2 141.8
F12 -222.7 70.4 214.2
F13 -321.4 182.9 58.6
F14 -236.4 283.8 228.7
C15 102.4 -28.8 -100.2
C16 60.5 -109.7 -205.2
H17 -175.6 -341.8 -280.1
H18 -83.5 -242.1 -392.8
H19 -7.0 -379.4 -313.9
H20 -161.8 -302.0 -40.0
H21 -88.5 -158.8 145.6
H22 76.1 -13.2 236.4
H23 293.2 84.5 61.5
H24 264.7 142.2 226.4
H25 124.6 246.9 -26.5
H26 163.9 345.4 116.2
H27 -1.5 215.6 248.3
H28 177.0 47.0 -119.4
H29 102.8 -94.9 -303.7

**C=C[C@H](O/C=C/C(C)=O)C1CCC1**

Double bonds: C1=C2, C5=C6, C7=O9

Angles: C1–C2–C3 123°, C2–C3–O4 111°, C2–C3–C10 112°, O4–C3–C10 106°, C3–O4–C5 115°, O4–C5–C6 122°, C5–C6–C7 123°, C6–C7–C8 119°, C6–C7–O9 120°, C8–C7–O9 120°, C3–C10–C11 117°, C3–C10–C13 118°, C11–C10–C13 89°, C10–C11–C12 88°, C11–C12–C13 88°, C10–C13–C12 88°

C3 [C@H]: H17, O4, C10 anticlockwise seen from C2
C5=C6 E: O4 and C7 on opposite sides

atom x y z
C1 36.2 -208.9 175.3
C2 -45.5 -161.1 81.6
C3 -2.0 -64.6 -24.0
O4 -82.8 54.5 -20.0
C5 -60.8 134.6 85.7
C6 -135.3 243.4 108.9
C7 -110.7 333.5 221.9
C8 4.4 304.9 316.0
O9 -181.9 430.8 239.6
C10 -16.7 -120.9 -163.0
C11 74.7 -239.2 -201.8
C12 90.5 -175.0 -341.5
C13 43.2 -41.1 -280.8
H14 139.8 -177.8 180.3
H15 2.4 -280.6 248.7
H16 -149.2 -192.4 77.4
H17 102.6 -36.4 -7.4
H18 21.3 105.9 150.5
H19 -217.7 268.8 43.7
H20 5.1 380.7 393.5
H21 -6.2 206.5 361.6
H22 99.1 306.9 262.3
H23 -121.6 -144.7 -181.5
H24 168.1 -236.2 -145.7
H25 33.0 -339.5 -195.5
H26 17.6 -214.8 -411.9
H27 189.1 -177.9 -387.3
H28 -24.2 21.0 -339.2
H29 127.4 19.6 -247.3

**C=C[C@H](OC/C=C\C1CC1)C1CC1**

Double bonds: C1=C2, C6=C7

Angles: C1–C2–C3 124°, C2–C3–O4 111°, C2–C3–C11 111°, O4–C3–C11 108°, C3–O4–C5 113°, O4–C5–C6 112°, C5–C6–C7 126°, C6–C7–C8 127°, C7–C8–C9 118°, C7–C8–C10 118°, C9–C8–C10 59°, C8–C9–C10 60°, C8–C10–C9 60°, C3–C11–C12 120°, C3–C11–C13 121°, C12–C11–C13 60°, C11–C12–C13 60°, C11–C13–C12 60°

C3 [C@H]: H17, O4, C11 anticlockwise seen from C2
C6=C7 Z: C5 and C8 on the same side

atom x y z
C1 -195.9 -115.6 76.3
C2 -72.9 -166.2 82.7
C3 50.8 -82.7 99.3
O4 142.8 -107.5 -6.2
C5 101.0 -54.4 -131.6
C6 108.4 95.1 -134.4
C7 6.0 179.1 -153.8
C8 -135.1 143.7 -176.0
C9 -241.0 236.2 -120.6
C10 -217.4 230.3 -268.3
C11 120.0 -115.6 229.4
C12 217.3 -229.6 236.8
C13 266.1 -87.6 247.7
H14 -282.9 -179.1 67.3
H15 -212.4 -8.7 80.5
H16 -56.6 -273.3 77.8
H17 22.6 23.3 99.3
H18 170.5 -96.6 -204.0
H19 0.9 -90.1 -156.1
H20 206.9 137.0 -117.4
H21 26.9 285.7 -153.2
H22 -160.0 38.7 -175.4
H23 -206.8 323.8 -67.5
H24 -331.1 191.3 -81.5
H25 -167.5 314.0 -314.9
H26 -291.3 181.3 -329.7
H27 56.6 -100.7 315.7
H28 239.5 -281.3 144.8
H29 216.9 -290.6 325.9
H30 319.5 -48.0 162.7
H31 298.6 -52.0 344.4

**O=C(O)C/C=N/CBr**

Double bonds: O1=C2, C5=N6

Angles: O1–C2–O3 123°, O1–C2–C4 125°, O3–C2–C4 111°, C2–C4–C5 112°, C4–C5–N6 120°, C5–N6–C7 116°, N6–C7–Br8 109°

C5=N6 E: C4 and C7 on opposite sides

atom x y z
O1 -149.3 195.5 -12.2
C2 -53.4 192.6 60.4
O3 -28.3 287.0 152.8
C4 53.3 86.5 60.0
C5 19.0 -26.7 -30.9
N6 26.7 -146.6 10.3
C7 -6.7 -247.8 -85.9
Br8 155.1 -342.8 -137.6
H9 -100.1 351.3 146.5
H10 70.0 50.0 161.1
H11 146.1 134.2 27.2
H12 -12.1 -1.7 -132.7
H13 -70.9 -322.5 -40.8
H14 -49.7 -209.3 -178.4